Computed electron affinities of radicals (gas phase, 298.15 K, from a machine-learned potential, ±0.5 kcal/mol)

radical: anion, electron affinity (kcal/mol)
- N#C[CH]CC(F)CC=O: N#C[CH-]CC(F)CC=O, 46.0
- N#CCCC(F)[CH]C=O: N#CCCC(F)[CH-]C=O, 61.7
- N#C[CH]CCCC=O: N#C[CH-]CCCC=O, 39.3
- N#CCCC[CH]C=O: N#CCCC[CH-]C=O, 53.0
- [NH]C(=O)CCCC=O: [NH-]C(=O)CCCC=O, 71.4
- NC(=O)[CH]CCC=O: NC(=O)[CH-]CCC=O, 40.7
- NC(=O)CC[CH]C=O: NC(=O)CC[CH-]C=O, 58.2
- [NH]C(CC=O)CCc1ccccc1: [NH-]C(CC=O)CCc1ccccc1, 32.6
- NC([CH]C=O)CCc1ccccc1: NC([CH-]C=O)CCc1ccccc1, 50.8
- [NH]C(CCl)CC=O: [NH-]C(CCl)CC=O, 42.0
- NC([CH]C=O)CCl: NC([CH-]C=O)CCl, 55.5
- [NH]C(CN)CC=O: [NH-]C(CN)CC=O, 33.1
- NCC(N)[CH]C=O: NCC(N)[CH-]C=O, 46.9